# Enthalpies of isomers (calculated, gas phase, 298.15 K, machine-learned potential, ±0.3 kcal/mol)

## C8H11NO2

| isomer | enthalpy above the lowest of these (kcal/mol) |
| --- | --- |
| CC(C)[C@@H]1C[C@H](C#N)OC1=O | 0.5 |
| CC(C)[C@@H]1C[C@@H](C#N)OC1=O | 0.0 |

## C8H8N2O2

| isomer | enthalpy above the lowest of these (kcal/mol) |
| --- | --- |
| C=C/C(=N\O)c1ccc(O)cn1 | 0.0 |
| C=C/C(=N/O)c1ccc(O)cn1 | 0.7 |

## C16H26N6S

| isomer | enthalpy above the lowest of these (kcal/mol) |
| --- | --- |
| CN(c1cccnc1)[C@@H]1N[C@@H]2NC[C@H]3CNCN[C@@H]3CC[C@@H]2S1 | 1.1 |
| CN(c1cccnc1)[C@@H]1N[C@@H]2NC[C@H]3CNCN[C@H]3CC[C@@H]2S1 | 3.3 |
| CN(c1cccnc1)[C@@H]1N[C@@H]2NC[C@H]3CNCN[C@@H]3CC[C@H]2S1 | 0.0 |
| CN(c1cccnc1)[C@@H]1N[C@H]2NC[C@@H]3CNCN[C@H]3CC[C@H]2S1 | 2.9 |

## C11H11NO4

| isomer | enthalpy above the lowest of these (kcal/mol) |
| --- | --- |
| C[C@@H]1C(=O)OC[C@H]1c1ccc([N+](=O)[O-])cc1 | 0.0 |
| C[C@@H]1C(=O)OC[C@@H]1c1ccc([N+](=O)[O-])cc1 | 0.6 |

## C6H6ClNO

| isomer | enthalpy above the lowest of these (kcal/mol) |
| --- | --- |
| N#CCC(=O)/C=C/CCl | 14.5 |
| OCc1cnccc1Cl | 0.0 |

## C13H17N3O3S2

| isomer | enthalpy above the lowest of these (kcal/mol) |
| --- | --- |
| CO[C@@H]1CCS[C@H]1C#CN(O)[C@@]1(OC)CCc2nsnc21 | 0.0 |
| CO[C@@H]1CCS[C@@H]1C#CN(O)[C@]1(OC)CCc2nsnc21 | 0.3 |
| CO[C@@H]1CCS[C@@H]1C#CN(O)[C@@]1(OC)CCc2nsnc21 | 2.3 |
| CO[C@@H]1CCS[C@H]1C#CN(O)[C@]1(OC)CCc2nsnc21 | 1.6 |